**Computed conformers of O=[N+]([O-])c1ccc(C/C(=N/O)c2cccs2)cc1 (gas phase, atoms numbered as in the SMILES, hydrogens last, machine-learned potential, ±0.4 kJ/mol)**

conformer: shape, relative energy (kJ/mol)
- 1: O1-N2-C4-C5 -1°; C6-C7-C8-C9 49°; C7-C8-C9-N10 -107°; C9-N10-O11-H23 178°; C8-C9-C12-C13 -171°, 0.00
- 2: O1-N2-C4-C5 3°; C6-C7-C8-C9 -126°; C7-C8-C9-N10 -103°; C9-N10-O11-H23 177°; C8-C9-C12-C13 -170°, 0.29